# Bond lengths and angles of CN(C)[SiH2]OC[Si](C)(C)C, calculated (isolated molecules, atoms numbered as in the SMILES, hydrogens last)

bond,length (Å)
C1-N2,1.447
N2-C3,1.449
N2-Si4,1.700
Si4-O5,1.641
O5-C6,1.437
C6-Si7,1.886
Si7-C8,1.869
Si7-C9,1.866
Si7-C10,1.863

angle,value (degrees)
C1-N2-C3,113.2
C1-N2-Si4,124.1
C3-N2-Si4,121.3
N2-Si4-O5,115.4
Si4-O5-C6,120.0
O5-C6-Si7,108.0
C6-Si7-C8,108.7
C6-Si7-C9,107.7
C6-Si7-C10,108.4
C8-Si7-C9,110.6
C8-Si7-C10,110.9
C9-Si7-C10,110.5